Bond dissociation enthalpies, calculated (isolated molecules, 298.15 K, from a machine-learned potential, ±0.5 kcal/mol)

**CP(C)c1nnon1**

bond	radicals formed	bond dissociation enthalpy (kcal/mol)
C-H	[CH2]P(C)c1nnon1 + [H]	99.4
C-P	C[P]C + [c]1nnon1	97.9
C-P	[CH3] + C[P]c1nnon1	72.5

**CP(C)n1cnc(F)n1**

bond	radicals formed	bond dissociation enthalpy (kcal/mol)
C-F	CP(C)n1cn[c]n1 + [F]	131.5
C-H	CP(C)n1[c]nc(F)n1 + [H]	119.1
C-H	[CH2]P(C)n1cnc(F)n1 + [H]	100.3
N-P	C[P]C + FC1=N[N]C=N1	86.8
C-P	[CH3] + C[P]n1cnc(F)n1	75.4

**CP(C)n1cncn1**

bond	radicals formed	bond dissociation enthalpy (kcal/mol)
C-H	CP(C)n1[c]ncn1 + [H]	118.6
C-H	CP(C)n1cn[c]n1 + [H]	117.7
C-H	[CH2]P(C)n1cncn1 + [H]	100.1
N-P	C[P]C + C1=NC=N[N]1	89.3
C-P	[CH3] + C[P]n1cncn1	75.0